**Computed conformers (isolated molecules, atoms numbered as in the SMILES, hydrogens last, machine-learned potential, ±0.4 kJ/mol)**

O=C(Nc1ccccc1)Nc1ccccn1:

| conformer | shape | energy above the lowest (kJ/mol) |
| --- | --- | --- |
| 1 | O1-C2-N3-C4 0°; C2-N3-C4-C5 180°; O1-C2-N10-C11 -180°; C2-N10-C11-C12 180°; hydrogen bond N3-H···N16 1.87 Å | 0.0 |
| 2 | O1-C2-N3-C4 -178°; C2-N3-C4-C5 128°; O1-C2-N10-C11 -2°; C2-N10-C11-C12 -5° | 15.7 |
| 3 | O1-C2-N3-C4 -1°; C2-N3-C4-C5 -5°; O1-C2-N10-C11 0°; C2-N10-C11-C12 -4° | 15.9 |
| 4 | O1-C2-N3-C4 2°; C2-N3-C4-C5 -165°; O1-C2-N10-C11 -173°; C2-N10-C11-C12 33° | 27.4 |

O=C(Nc1ccccc1)Nc1cccnc1:

| conformer | shape | energy above the lowest (kJ/mol) |
| --- | --- | --- |
| 1 | O1-C2-N3-C4 -175°; C2-N3-C4-C5 -59°; O1-C2-N10-C11 -1°; C2-N10-C11-C12 -10° | 0.0 |
| 2 | O1-C2-N3-C4 1°; C2-N3-C4-C5 -14°; O1-C2-N10-C11 1°; C2-N10-C11-C12 -14° | 3.3 |
| 3 | O1-C2-N3-C4 -1°; C2-N3-C4-C5 -12°; O1-C2-N10-C11 179°; C2-N10-C11-C12 -54° | 5.9 |
| 4 | O1-C2-N3-C4 176°; C2-N3-C4-C5 58°; O1-C2-N10-C11 -1°; C2-N10-C11-C12 -164° | 6.1 |
| 5 | O1-C2-N3-C4 -2°; C2-N3-C4-C5 -169°; O1-C2-N10-C11 -2°; C2-N10-C11-C12 -166° | 9.3 |

O=C(Nc1ccccc1)Nc1ccncc1:

| conformer | shape | energy above the lowest (kJ/mol) |
| --- | --- | --- |
| 1 | O1-C2-N3-C4 -179°; C2-N3-C4-C5 -129°; O1-C2-N10-C11 1°; C2-N10-C11-C12 9° | 0.0 |
| 2 | O1-C2-N3-C4 0°; C2-N3-C4-C5 0°; O1-C2-N10-C11 0°; C2-N10-C11-C12 0° | 3.1 |
| 3 | O1-C2-N3-C4 2°; C2-N3-C4-C5 -168°; O1-C2-N10-C11 -173°; C2-N10-C11-C12 -146° | 5.5 |
| 4 | O1-C2-N3-C4 -6°; C2-N3-C4-C5 172°; O1-C2-N10-C11 161°; C2-N10-C11-C12 -26° | 5.7 |

O=C(Nc1ccccc1)Nc1ccno1:

| conformer | shape | energy above the lowest (kJ/mol) |
| --- | --- | --- |
| 1 | O1-C2-N3-C4 -177°; C2-N3-C4-C5 122°; O1-C2-N10-C11 -1°; C2-N10-C11-C12 -2° | 0.0 |
| 2 | O1-C2-N3-C4 0°; C2-N3-C4-C5 -180°; O1-C2-N10-C11 179°; C2-N10-C11-C12 -179° | 0.3 |
| 3 | O1-C2-N3-C4 0°; C2-N3-C4-C5 0°; O1-C2-N10-C11 -1°; C2-N10-C11-C12 1° | 2.1 |
| 4 | O1-C2-N3-C4 0°; C2-N3-C4-C5 -17°; O1-C2-N10-C11 169°; C2-N10-C11-C12 -24° | 5.3 |

O=C(Nc1ccccc1)Nc1cnc2ccccc2c1:

| conformer | shape | energy above the lowest (kJ/mol) |
| --- | --- | --- |
| 1 | O1-C2-N3-C4 -177°; C2-N3-C4-C5 -58°; O1-C2-N10-C11 -2°; C2-N10-C11-C12 176° | 0.0 |
| 2 | O1-C2-N3-C4 0°; C2-N3-C4-C5 166°; O1-C2-N10-C11 0°; C2-N10-C11-C12 169° | 3.5 |
| 3 | O1-C2-N3-C4 1°; C2-N3-C4-C5 14°; O1-C2-N10-C11 -177°; C2-N10-C11-C12 -136° | 5.7 |
| 4 | O1-C2-N3-C4 -174°; C2-N3-C4-C5 -58°; O1-C2-N10-C11 4°; C2-N10-C11-C12 -32° | 7.2 |
| 5 | O1-C2-N3-C4 3°; C2-N3-C4-C5 2°; O1-C2-N10-C11 -6°; C2-N10-C11-C12 42° | 9.7 |

O=C(Nc1ccccc1)Nc1ncc2c(n1)CC2:

| conformer | shape | energy above the lowest (kJ/mol) |
| --- | --- | --- |
| 1 | O1-C2-N3-C4 0°; C2-N3-C4-C5 -180°; O1-C2-N10-C11 -180°; C2-N10-C11-N12 0°; hydrogen bond N3-H···N12 1.88 Å | 0.0 |
| 2 | O1-C2-N3-C4 0°; C2-N3-C4-C5 177°; O1-C2-N10-C11 -180°; C2-N10-C11-N12 180°; hydrogen bond N3-H···N16 1.89 Å | 1.2 |